# Reaction enthalpies from bond strengths (calculated, gas phase, 298.15 K, bond dissociation enthalpies in kcal/mol, from a machine-learned potential, ±0.5 kcal/mol)

N#Cc1cccc(CCO)c1 + hydrogen chloride, Cl → N#Cc1cccc(CC(O)Cl)c1 + hydrogen, [H][H]
Broken: C-H in N#Cc1cccc(CCO)c1 95.6, Cl-H in hydrogen chloride, Cl 103.0
Formed: C-Cl in N#Cc1cccc(CC(O)Cl)c1 83.9, H-H in hydrogen, [H][H] 104.1
ΔH = 198.6 - 188.0 = 10.6 kcal/mol